One bond to hydrogen stretched or pressed: computed positions (nm) and forces (kJ/mol/nm, ±9); atoms in the order of the SMILES, hydrogens last

molecule,bond,relaxed length (nm),length (nm),"force on H, away from its neighbour (kJ/mol/nm)",energy above the relaxed shape (kJ/mol)
O=C(COP(=O)(O)O)OCC1CC1,C13–H23,0.1080,0.1295,-3997,53.0

O=C(COP(=O)(O)O)OCC1CC1

atom,x (nm),y (nm),z (nm),Fx (kJ/mol/nm),Fy (kJ/mol/nm),Fz (kJ/mol/nm)
O1,0.0888,0.0811,0.0325,-37,9,-32
C2,-0.0054,0.0961,-0.0420,19,-2,37
C3,0.0050,0.1060,-0.1926,3,13,-4
O4,0.1382,0.1271,-0.2344,-14,-4,-1
P5,0.2398,0.0040,-0.2301,27,21,37
O6,0.1718,-0.1238,-0.2465,-9,-20,-13
O7,0.3253,0.0278,-0.1014,-34,7,10
O8,0.3457,0.0405,-0.3404,-10,-5,-6
O9,-0.1321,0.1046,-0.0043,14,-9,-8
C10,-0.1607,0.0830,0.1365,24,47,-44
C11,-0.1973,-0.0594,0.1612,22,73,104
C12,-0.0884,-0.1608,0.1819,78,36,89
C13,-0.1718,-0.1158,0.2983,1616,2210,2333
H14,-0.0350,0.0135,-0.2345,2,3,-6
H15,-0.0544,0.1900,-0.2275,9,-4,4
H16,0.2648,0.0489,-0.0281,24,-9,-23
H17,0.3308,-0.0111,-0.4200,4,-2,0
H18,-0.0737,0.1122,0.1948,-8,-18,4
H19,-0.2434,0.1503,0.1573,-11,-7,12
H20,-0.2867,-0.0931,0.1106,-18,5,20
H21,-0.1049,-0.2601,0.1432,1,-16,20
H22,0.0135,-0.1257,0.1764,4,-1,-19
H23,-0.1159,-0.0380,0.3855,-1752,-2408,-2667
H24,-0.2448,-0.1841,0.3386,48,81,151